Calculated isomers (gas phase, 298.15 K)

**C10H13N (±0.2 kcal/mol)**

isomer                      ΔH relative to the lowest isomer listed (kcal/mol)
CC#C[C@H]1CC[C@H](C#N)CC1   0.0
CC#C[C@H]1CC[C@@H](C#N)CC1  0.1

**C16H16ClF2NOS (±0.3 kcal/mol)**

isomer                                                      ΔH relative to the lowest isomer listed (kcal/mol)
FC(F)c1cc(Cl)cc(/N=C/[C@@]23CC[C@@H]2[C@@H]2SCO[C@H]2C3)c1  0.0
FC(F)c1cc(Cl)cc(/N=C/[C@@]23CC[C@@H]2[C@H]2SCO[C@@H]2C3)c1  1.3
FC(F)c1cc(Cl)cc(/N=C/[C@@]23CC[C@H]2[C@H]2SCO[C@H]2C3)c1    12.9
FC(F)c1cc(Cl)cc(/N=C/[C@@]23CC[C@H]2[C@@H]2SCO[C@H]2C3)c1   28.4

**C10H12O3S (±0.2 kcal/mol)**

isomer                             ΔH relative to the lowest isomer listed (kcal/mol)
C[S@@](=O)[C@@H](Cc1ccccc1)C(=O)O  0.0
C[S@@](=O)[C@H](Cc1ccccc1)C(=O)O   0.2

**C14H15NO3 (±0.3 kcal/mol)**

isomer                                      ΔH relative to the lowest isomer listed (kcal/mol)
COC(=O)[C@]1(C#Cc2ncco2)C[C@H]2CC[C@H]2C1   0.0
COC(=O)[C@@]1(C#Cc2ncco2)C[C@H]2CC[C@H]2C1  0.2
COC(=O)C1(C#Cc2ncco2)C[C@@H]2CC[C@H]2C1     19.4

**C6H8O4S (±0.5 kcal/mol)**

isomer                           ΔH relative to the lowest isomer listed (kcal/mol)
CC(=O)CSC(=O)CC(=O)O             0.0
CSC(=O)CCC(=O)C(=O)O             2.0
O=CCSC(=O)CCC(=O)O               3.1
O=C(O)CCC(=O)C(=O)CS             7.4
COC(=O)[C@@H]1C[C@@H](S)C(=O)O1  7.7
CS(=O)(=O)/C=C/C=C/C(=O)O        31.2
C#CCOC(=O)CS(C)(=O)=O            61.4
C#CCC(=O)OCS(C)(=O)=O            62.5

**C10H18Si (±0.2 kcal/mol)**

isomer                             ΔH relative to the lowest isomer listed (kcal/mol)
C#C[C@@H]1CC[C@H]([Si](C)(C)C)C1   0.0
C#C[C@@H]1CC[C@@H]([Si](C)(C)C)C1  0.1

**C15H13ClO2 (±0.8 kcal/mol)**

isomer                                  ΔH relative to the lowest isomer listed (kcal/mol)
O=C(Cc1ccccc1)[C@@H](O)c1ccc(Cl)cc1     0.0
O=C(Cc1ccc(Cl)cc1)[C@@H](O)c1ccccc1     0.2
COc1ccc(C(=O)Cc2ccc(Cl)cc2)cc1          8.4
O[C@@H](/C=C/c1ccc(Cl)cc1)Oc1ccccc1     17.0
COc1ccc([C@@H]2O[C@H]2c2ccc(Cl)cc2)cc1  33.4
C=C(CO/C=C\c1ccco1)c1ccc(Cl)cc1         46.7

**C8H16N2S (±0.2 kcal/mol)**

isomer                              ΔH relative to the lowest isomer listed (kcal/mol)
C[C@@H]1CS[C@@H]2[C@H]1CNC[C@H]2N   0.0
C[C@@H]1CS[C@@H]2[C@H]1CNC[C@@H]2N  1.4
C[C@@H]1CS[C@H]2[C@@H]1CNC[C@H]2N   1.4
C[C@@H]1CS[C@@H]2[C@@H]1CNC[C@H]2N  2.4